# Electron affinities of radicals (computed, gas phase, 298.15 K, from a machine-learned potential, ±0.02 eV)

radical	anion	electron affinity (eV)
[NH]CC1COO1	[NH-]CC1COO1	1.307
CN(C)CC([NH])(C#N)c1ccccc1	CN(C)CC([NH-])(C#N)c1ccccc1	1.939
[NH]CN1C=CCC1	[NH-]CN1C=CCC1	1.194
COC(=O)[C]1CCCC1CCCCc1csc(C(=O)OC)c1	COC(=O)c1cc(CCCCC2CCC[C-]2C(=O)OC)cs1	1.883